# Bonds broken and formed (computed, isolated molecules, 298.15 K, bond dissociation enthalpies in kcal/mol, machine-learned potential, ±0.6 kcal/mol)

C=Cc1ccc2ccc(S)cc2n1 + hydrogen chloride (Cl) -> C=Cc1cc(Cl)c2ccc(S)cc2n1 + hydrogen ([H][H]); broken C-H in C=Cc1ccc2ccc(S)cc2n1 112.5, Cl-H in hydrogen chloride (Cl) 103.0; formed C-Cl in C=Cc1cc(Cl)c2ccc(S)cc2n1 96.7, H-H in hydrogen ([H][H]) 104.1; ΔH 215.5 - 200.8 = 14.7 kcal/mol